# Computed electron affinities of radicals (isolated molecules, 298.15 K, ±3 kJ/mol)

{"radical": "COc1cccc(S(=O)(=O)[N]CN)c1", "anion": "COc1cccc(S(=O)(=O)[N-]CN)c1", "electron_affinity_kj_per_mol": 317}
{"radical": "COc1cccc(S(=O)(=O)[N]CNC(C)=O)c1", "anion": "COc1cccc(S(=O)(=O)[N-]CNC(C)=O)c1", "electron_affinity_kj_per_mol": 354}
{"radical": "COc1cccc(S(=O)(=O)NC[N]C(C)=O)c1", "anion": "COc1cccc(S(=O)(=O)NC[N-]C(C)=O)c1", "electron_affinity_kj_per_mol": 342}
{"radical": "[CH2]C(=O)NCNS(=O)(=O)c1cccc(OC)c1", "anion": "[CH2-]C(=O)NCNS(=O)(=O)c1cccc(OC)c1", "electron_affinity_kj_per_mol": 214}
{"radical": "COc1cccc(S(=O)(=O)[N]CO)c1", "anion": "COc1cccc(S(=O)(=O)[N-]CO)c1", "electron_affinity_kj_per_mol": 342}
{"radical": "COc1cccc(S(=O)(=O)[N]COC(C)=O)c1", "anion": "COc1cccc(S(=O)(=O)[N-]COC(C)=O)c1", "electron_affinity_kj_per_mol": 353}
{"radical": "[CH2]C(=O)OCNS(=O)(=O)c1cccc(OC)c1", "anion": "[CH2-]C(=O)OCNS(=O)(=O)c1cccc(OC)c1", "electron_affinity_kj_per_mol": 232}
{"radical": "COc1cccc(S(=O)(=O)[N]CSC)c1", "anion": "COc1cccc(S(=O)(=O)[N-]CSC)c1", "electron_affinity_kj_per_mol": 338}
{"radical": "[CH2]S(=O)(=O)CNS(=O)(=O)c1cccc(Br)c1", "anion": "[CH2-]S(=O)(=O)CNS(=O)(=O)c1cccc(Br)c1", "electron_affinity_kj_per_mol": 283}
{"radical": "CS(=O)(=O)[CH]NS(=O)(=O)c1cccc(Br)c1", "anion": "CS(=O)(=O)[CH-]NS(=O)(=O)c1cccc(Br)c1", "electron_affinity_kj_per_mol": 241}
{"radical": "CS(=O)(=O)C[N]S(=O)(=O)c1cccc(Br)c1", "anion": "CS(=O)(=O)C[N-]S(=O)(=O)c1cccc(Br)c1", "electron_affinity_kj_per_mol": 392}